Calculated bond strengths (gas phase, 298.15 K, some bonds left out, from a machine-learned potential, ±0.5 kcal/mol):

**CCC1(C(N)=O)CC1**

bond	radicals formed	bond dissociation enthalpy (kcal/mol)
N-H	CCC1(C([NH])=O)CC1 + [H]	111.0
C-H	CCC1(C(N)=O)[CH]C1 + [H]	109.1
C-H	[CH2]CC1(C(N)=O)CC1 + [H]	100.3
C-N	CCC1([C]=O)CC1 + [NH2]	97.2
C-C	[CH2]C + NC(=O)[C]1CC1	96.4
C-H	C[CH]C1(C(N)=O)CC1 + [H]	96.3
C-C	CC[C]1CC1 + N[C]=O	95.7
C-C	[CH3] + [CH2]C1(C(N)=O)CC1	86.4

**CCC1(C)CCCC1**

bond	radicals formed	bond dissociation enthalpy (kcal/mol)
C-H	[CH2]C1(CC)CCCC1 + [H]	101.4
C-H	[CH2]CC1(C)CCCC1 + [H]	101.1
C-H	C[CH]C1(C)CCCC1 + [H]	98.7
C-H	CCC1(C)[CH]CCC1 + [H]	97.0
C-H	CCC1(C)C[CH]CC1 + [H]	96.0
C-C	[CH3] + [CH2]C1(C)CCCC1	88.7
C-C	CC[C]1CCCC1 + [CH3]	84.9
C-C	[CH2]C + C[C]1CCCC1	83.4

**CCC1(CC)SC1Cl**

bond	radicals formed	bond dissociation enthalpy (kcal/mol)
C-H	[CH2]CC1(CC)SC1Cl + [H]	101.5
C-H	CCC1(CC)S[C]1Cl + [H]	98.1
C-C	[CH2]C + CC[C]1SC1Cl	88.3
C-Cl	CCC1(CC)[CH]S1 + [Cl]	83.7

**CCC1(COC)CNC1**

bond	radicals formed	bond dissociation enthalpy (kcal/mol)
C-H	[CH2]CC1(COC)CNC1 + [H]	101.4
C-H	[CH2]OCC1(CC)CNC1 + [H]	96.1
C-H	CCC1([CH]OC)CNC1 + [H]	94.5
C-H	CCC1(COC)[CH]NC1 + [H]	93.9
N-H	CCC1(COC)C[N]C1 + [H]	93.9
C-C	[CH2]C + COC[C]1CNC1	91.4
C-C	[CH3] + [CH2]C1(COC)CNC1	88.8
C-C	CC[C]1CNC1 + [CH2]OC	88.1
C-O	[CH2]C1(CC)CNC1 + C[O]	85.6
C-O	CCC1(C[O])CNC1 + [CH3]	83.4

**CCC1(Cl)CCC1**

bond	radicals formed	bond dissociation enthalpy (kcal/mol)
C-H	[CH2]CC1(Cl)CCC1 + [H]	101.5
C-H	CCC1(Cl)C[CH]C1 + [H]	100.5
C-H	CCC1(Cl)[CH]CC1 + [H]	100.1
C-H	C[CH]C1(Cl)CCC1 + [H]	98.2
C-C	[CH3] + [CH2]C1(Cl)CCC1	90.0
C-C	[CH2]C + Cl[C]1CCC1	88.7
C-Cl	CC[C]1CCC1 + [Cl]	87.3

**CCC12CCCCC1N2**

bond	radicals formed	bond dissociation enthalpy (kcal/mol)
C-H	CCC12CCCC[C]1N2 + [H]	102.9
C-H	[CH2]CC12CCCCC1N2 + [H]	101.3
C-H	CCC12C[CH]CCC1N2 + [H]	98.0
C-H	CCC12CC[CH]CC1N2 + [H]	97.7
C-H	C[CH]C12CCCCC1N2 + [H]	96.3
C-H	CCC12[CH]CCCC1N2 + [H]	96.1
C-H	CCC12CCC[CH]C1N2 + [H]	95.0
C-C	[CH2]C + C1CCC2N[C]2C1	94.9
N-H	CCC12CCCCC1[N]2 + [H]	94.1
C-C	[CH3] + [CH2]C12CCCCC1N2	86.1